Acidities (computed, isolated molecules, 298.15 K, machine-learned potential, ±0.02 eV)

**CCC(=O)C(=O)c1ccc(N)cc1**

ion formed                   atom  deprotonation enthalpy (eV)
CCC(=O)C(=O)c1ccc([NH-])cc1  N     14.974
C[CH-]C(=O)C(=O)c1ccc(N)cc1  C     15.382

**CN(C)C(=O)C(N)=O**

ion formed            atom  deprotonation enthalpy (eV)
CN(C)C(=O)C([NH-])=O  N     15.410